Binding of pairs of molecules (calculated, gas phase, best geometry found, against the relaxed molecules far apart, ±0.1 kcal/mol)

| pair | interaction energy (kcal/mol) | closest contact |
| --- | --- | --- |
| C=CCC(=C)O with CCO (ethanol) | -8.2 | H···O 1.84 Å |